Reaction energies, computed (gas phase, 298.15 K, ±0.6 kcal/mol):

| reaction | type | ΔH (kcal/mol) | ΔG (kcal/mol) |
| --- | --- | --- | --- |
| ON=CC1CNCOC1 + methane (C) ⇌ C=NO + CC1CNCOC1 | exchange of groups with methane | 5.9 | 4.0 |
| ON=CC1CNCOC1 + hydrogen ([H][H]) ⇌ ONCC1CNCOC1 | hydrogenation of the C=N bond | -13.4 | -4.2 |
| ON=CC1CNCOC1 + chlorine (ClCl) ⇌ ON=CC1COCNC1Cl + hydrogen chloride (Cl) | chlorination of a saturated carbon | -31.9 | -31.6 |
| ON=CC1CNCOC1 + chlorine (ClCl) ⇌ ON=CC1(Cl)CNCOC1 + hydrogen chloride (Cl) | chlorination of a saturated carbon | -30.6 | -30.0 |
| ON=CC1COC1Cl + hydrogen ([H][H]) ⇌ ONCC1COC1Cl | hydrogenation of the C=N bond | -15.3 | -6.9 |
| ON=CC1COC1Cl + chlorine (ClCl) ⇌ ON=CC1C(Cl)OC1Cl + hydrogen chloride (Cl) | chlorination of a saturated carbon | -30.7 | -30.2 |
| ON=CC1COC1Cl ⇌ ON=CC1=COC1 + hydrogen chloride (Cl) | loss of hydrogen chloride | 15.6 | 4.9 |
| ON=CC1COC1Cl + methane (C) ⇌ C=NO + CC1COC1Cl | exchange of groups with methane | 5.4 | 3.3 |
| ON=CC1COC1Cl + water (O) ⇌ ON=CC1COC1O + hydrogen chloride (Cl) | exchange of chlorine for hydroxyl | -0.5 | 1.0 |
| ON=CC1COC1Cl + chlorine (ClCl) ⇌ ON=CC1(Cl)COC1Cl + hydrogen chloride (Cl) | chlorination of a saturated carbon | -27.5 | -27.2 |
| ON=CC1COCS1 + chlorine (ClCl) ⇌ ON=CC1(Cl)COCS1 + hydrogen chloride (Cl) | chlorination of a saturated carbon | -26.3 | -25.5 |
| ON=CC1COCS1 + chlorine (ClCl) ⇌ ON=CC1COC(Cl)S1 + hydrogen chloride (Cl) | chlorination of a saturated carbon | -31.9 | -31.1 |
| ON=CC1COCS1 + methane (C) ⇌ C=NO + CC1COCS1 | exchange of groups with methane | 6.0 | 4.4 |
| ON=CC1COCS1 + hydrogen ([H][H]) ⇌ ONCC1COCS1 | hydrogenation of the C=N bond | -15.4 | -6.6 |
| ON=CC1COCS1 + hydrogen peroxide (OO) ⇌ O=S1COCC1C=NO + water (O) | oxidation of the sulfur atom with hydrogen peroxide | -49.9 | -48.4 |
| ON=CC1CSCN1 + hydrogen ([H][H]) ⇌ ONCC1CSCN1 | hydrogenation of the C=N bond | -16.0 | -7.2 |
| ON=CC1CSCN1 + chlorine (ClCl) ⇌ ON=CC1NCSC1Cl + hydrogen chloride (Cl) | chlorination of a saturated carbon | -28.6 | -27.9 |
| ON=CC1CSCN1 + hydrogen peroxide (OO) ⇌ O=S1CNC(C=NO)C1 + water (O) | oxidation of the sulfur atom with hydrogen peroxide | -52.6 | -51.0 |
| ON=CC1CSCN1 + methane (C) ⇌ C=NO + CC1CSCN1 | exchange of groups with methane | 4.5 | 2.9 |
| ON=CC1CSCN1 + chlorine (ClCl) ⇌ ON=CC1(Cl)CSCN1 + hydrogen chloride (Cl) | chlorination of a saturated carbon | -31.3 | -30.5 |